## Enthalpies of homolysis, computed (isolated molecules, 298.15 K, machine-learned potential, ±2 kJ/mol)

### OCCC(O)CCO

bond: radicals formed; enthalpy of homolysis (kJ/mol)
C-C: [CH2]CO + O[CH]CCO; 366.8
C-C: [CH2]O + [CH2]C(O)CCO; 375.2
C-H: OCC[C](O)CCO + hydrogen atom, [H]; 390.0
C-H: O[CH]CC(O)CCO + hydrogen atom, [H]; 390.9
C-O: hydroxyl radical, [OH] + [CH2]CC(O)CCO; 399.7
C-O: OCC[CH]CCO + hydroxyl radical, [OH]; 404.4
C-H: OC[CH]C(O)CCO + hydrogen atom, [H]; 423.2
O-H: [O]CCC(O)CCO + hydrogen atom, [H]; 448.8
O-H: [O]C(CCO)CCO + hydrogen atom, [H]; 456.4

### CSc1cccc(C(=O)CS)c1

C-S: [CH2]C(=O)c1cccc(SC)c1 + sulfanyl radical, [SH]; 284.4
C-S: methyl radical, [CH3] + O=C(CS)c1cccc([S])c1; 285.9
C-C: CSc1cccc([C]=O)c1 + [CH2]S; 321.9
C-H: CSc1cccc(C(=O)[CH]S)c1 + hydrogen atom, [H]; 338.5
C-S: C[S] + O=C(CS)c1c[c]ccc1; 363.5
S-H: CSc1cccc(C(=O)C[S])c1 + hydrogen atom, [H]; 366.1
C-H: [CH2]Sc1cccc(C(=O)CS)c1 + hydrogen atom, [H]; 396.3
C-C: CSc1c[c]ccc1 + O=[C]CS; 410.4
C-H: CSc1[c]c(C(=O)CS)ccc1 + hydrogen atom, [H]; 464.7
C-H: CSc1cc[c]c(C(=O)CS)c1 + hydrogen atom, [H]; 469.6
C-H: CSc1c[c]cc(C(=O)CS)c1 + hydrogen atom, [H]; 472.5
C-H: CSc1[c]ccc(C(=O)CS)c1 + hydrogen atom, [H]; 474.6

### CC(=O)NCC(=O)c1cccc(O)c1

C-C: [CH2]NC(C)=O + O=[C]c1cccc(O)c1; 333.7
C-H: CC(=O)N[CH]C(=O)c1cccc(O)c1 + hydrogen atom, [H]; 338.4
C-C: methyl radical, [CH3] + O=[C]NCC(=O)c1cccc(O)c1; 373.1
O-H: CC(=O)NCC(=O)c1cccc([O])c1 + hydrogen atom, [H]; 375.1
C-N: CC([NH])=O + [CH2]C(=O)c1cccc(O)c1; 383.4
C-N: acetyl radical, C[C]=O + [NH]CC(=O)c1cccc(O)c1; 408.7
C-H: [CH2]C(=O)NCC(=O)c1cccc(O)c1 + hydrogen atom, [H]; 414.7
C-C: CC(=O)NC[C]=O + Oc1c[c]ccc1; 424.1
N-H: CC(=O)[N]CC(=O)c1cccc(O)c1 + hydrogen atom, [H]; 459.8
C-O: CC(=O)NCC(=O)c1c[c]ccc1 + hydroxyl radical, [OH]; 468.7
C-H: CC(=O)NCC(=O)c1c[c]cc(O)c1 + hydrogen atom, [H]; 473.7
C-H: CC(=O)NCC(=O)c1[c]ccc(O)c1 + hydrogen atom, [H]; 474.2
C-H: CC(=O)NCC(=O)c1[c]c(O)ccc1 + hydrogen atom, [H]; 474.9
C-H: CC(=O)NCC(=O)c1cc[c]c(O)c1 + hydrogen atom, [H]; 477.3

### CC(=O)Nc1nccs1

C-N: acetyl radical, C[C]=O + [NH]c1nccs1; 339.5
C-C: methyl radical, [CH3] + O=[C]Nc1nccs1; 379.3
N-H: CC(=O)[N]c1nccs1 + hydrogen atom, [H]; 399.1
C-H: [CH2]C(=O)Nc1nccs1 + hydrogen atom, [H]; 409.3
C-N: CC([NH])=O + [c]1nccs1; 471.3
C-H: CC(=O)Nc1n[c]cs1 + hydrogen atom, [H]; 479.5
C-H: CC(=O)Nc1nc[c]s1 + hydrogen atom, [H]; 496.0

### CSc1ccc(-c2ccccc2)[nH]1

C-S: methyl radical, [CH3] + [S]c1ccc(-c2ccccc2)[nH]1; 235.5
N-H: CSC1=CC=C(c2ccccc2)[N]1 + hydrogen atom, [H]; 345.3
C-S: C[S] + [c]1ccc(-c2ccccc2)[nH]1; 395.0
C-H: [CH2]Sc1ccc(-c2ccccc2)[nH]1 + hydrogen atom, [H]; 396.8
C-H: CSc1ccc(-c2[c]cccc2)[nH]1 + hydrogen atom, [H]; 466.9
C-H: CSc1ccc(-c2c[c]ccc2)[nH]1 + hydrogen atom, [H]; 471.2
C-H: CSc1ccc(-c2cc[c]cc2)[nH]1 + hydrogen atom, [H]; 473.2
C-H: CSc1c[c]c(-c2ccccc2)[nH]1 + hydrogen atom, [H]; 497.1
C-H: CSc1[c]cc(-c2ccccc2)[nH]1 + hydrogen atom, [H]; 501.0
C-C: CSc1cc[c][nH]1 + phenyl radical, [c]1ccccc1; 527.1

### N#CCC(=O)CC(=O)c1ccco1

C-C: [CH2]C#N + O=[C]CC(=O)c1ccco1; 319.8
C-C: [CH2]C(=O)CC#N + O=[C]c1ccco1; 332.5
C-C: N#CC[C]=O + [CH2]C(=O)c1ccco1; 335.5
C-H: N#C[CH]C(=O)CC(=O)c1ccco1 + hydrogen atom, [H]; 378.1
C-H: N#CCC(=O)[CH]C(=O)c1ccco1 + hydrogen atom, [H]; 388.4
C-C: N#CCC(=O)C[C]=O + [c]1ccco1; 454.5
C-C: [C]#N + [CH2]C(=O)CC(=O)c1ccco1; 475.1
C-H: N#CCC(=O)CC(=O)c1cc[c]o1 + hydrogen atom, [H]; 502.2
C-H: N#CCC(=O)CC(=O)c1c[c]co1 + hydrogen atom, [H]; 504.2
C-H: N#CCC(=O)CC(=O)c1[c]cco1 + hydrogen atom, [H]; 507.1

### C#CCC(=N)OCC(C)C

C-C: C#C[CH2] + CC(C)CO[C]=N; 347.5
C-O: C#CCC(=N)[O] + [CH2]C(C)C; 349.3
C-H: C#C[CH]C(=N)OCC(C)C + hydrogen atom, [H]; 357.8
C-C: C#CCC(=N)O[CH2] + isopropyl radical, C[CH]C; 369.8
C-C: C#CCC(=N)OC[CH]C + methyl radical, [CH3]; 374.7
C-H: C#CCC(=N)OC[C](C)C + hydrogen atom, [H]; 408.3
C-H: C#CCC(=N)O[CH]C(C)C + hydrogen atom, [H]; 411.8
N-H: C#CCC(=[N])OCC(C)C + hydrogen atom, [H]; 420.2
C-O: C#CC[C]=N + CC(C)C[O]; 421.3
C-H: C#CCC(=N)OCC([CH2])C + hydrogen atom, [H]; 426.8
C-C: [C]#C + [CH2]C(=N)OCC(C)C; 498.2
C-H: [C]#CCC(=N)OCC(C)C + hydrogen atom, [H]; 559.4

### C#Cc1ccc2ccc(Br)nc2c1

C-Br: C#Cc1ccc2cc[c]nc2c1 + bromine atom, [Br]; 322.5
C-H: C#Cc1ccc2[c]cc(Br)nc2c1 + hydrogen atom, [H]; 472.4
C-H: C#Cc1c[c]c2ccc(Br)nc2c1 + hydrogen atom, [H]; 474.0
C-H: C#Cc1[c]cc2ccc(Br)nc2c1 + hydrogen atom, [H]; 479.0
C-H: C#Cc1ccc2c[c]c(Br)nc2c1 + hydrogen atom, [H]; 479.3
C-H: C#Cc1[c]c2nc(Br)ccc2cc1 + hydrogen atom, [H]; 487.7
C-H: [C]#Cc1ccc2ccc(Br)nc2c1 + hydrogen atom, [H]; 550.5
C-C: [C]#C + Brc1ccc2cc[c]cc2n1; 583.9